**Bond lengths and angles, computed (isolated molecules, atoms numbered as in the SMILES, hydrogens last)**

CSCN(C/C=N/O)c1cc(C(N)=O)c(Br)nn1

{"bond": "C1-S2", "length_angstrom": 1.801}
{"bond": "S2-C3", "length_angstrom": 1.811}
{"bond": "C3-N4", "length_angstrom": 1.442}
{"bond": "N4-C5", "length_angstrom": 1.459}
{"bond": "C5-C6", "length_angstrom": 1.495}
{"bond": "C6=N7", "length_angstrom": 1.274}
{"bond": "N7-O8", "length_angstrom": 1.400}
{"bond": "N4-C9", "length_angstrom": 1.365}
{"bond": "C9:C10", "length_angstrom": 1.409}
{"bond": "C10:C11", "length_angstrom": 1.372}
{"bond": "C11-C12", "length_angstrom": 1.516}
{"bond": "C12-N13", "length_angstrom": 1.347}
{"bond": "C12=O14", "length_angstrom": 1.218}
{"bond": "C11:C15", "length_angstrom": 1.411}
{"bond": "C15-Br16", "length_angstrom": 1.896}
{"bond": "C15:N17", "length_angstrom": 1.313}
{"bond": "N17:N18", "length_angstrom": 1.331}
{"bond": "N18:C9", "length_angstrom": 1.340}

{"angle": "C1-S2-C3", "value_degrees": 99.6}
{"angle": "S2-C3-N4", "value_degrees": 114.4}
{"angle": "C3-N4-C5", "value_degrees": 115.9}
{"angle": "C3-N4-C9", "value_degrees": 123.2}
{"angle": "C5-N4-C9", "value_degrees": 120.0}
{"angle": "N4-C5-C6", "value_degrees": 111.2}
{"angle": "C5-C6-N7", "value_degrees": 118.1}
{"angle": "C6-N7-O8", "value_degrees": 110.8}
{"angle": "N4-C9-C10", "value_degrees": 122.7}
{"angle": "N4-C9-N18", "value_degrees": 116.1}
{"angle": "C10-C9-N18", "value_degrees": 121.2}
{"angle": "C9-C10-C11", "value_degrees": 119.4}
{"angle": "C10-C11-C12", "value_degrees": 114.2}
{"angle": "C10-C11-C15", "value_degrees": 115.3}

CSCN(C/C=N\O)c1cc(C(N)=O)c(Br)nn1

{"bond": "C1-S2", "length_angstrom": 1.802}
{"bond": "S2-C3", "length_angstrom": 1.815}
{"bond": "C3-N4", "length_angstrom": 1.444}
{"bond": "N4-C5", "length_angstrom": 1.455}
{"bond": "C5-C6", "length_angstrom": 1.505}
{"bond": "C6=N7", "length_angstrom": 1.277}
{"bond": "N7-O8", "length_angstrom": 1.401}
{"bond": "N4-C9", "length_angstrom": 1.370}
{"bond": "C9:C10", "length_angstrom": 1.410}
{"bond": "C10:C11", "length_angstrom": 1.374}
{"bond": "C11-C12", "length_angstrom": 1.517}
{"bond": "C12-N13", "length_angstrom": 1.348}
{"bond": "C12=O14", "length_angstrom": 1.218}
{"bond": "C11:C15", "length_angstrom": 1.410}
{"bond": "C15-Br16", "length_angstrom": 1.898}
{"bond": "C15:N17", "length_angstrom": 1.315}
{"bond": "N17:N18", "length_angstrom": 1.329}
{"bond": "N18:C9", "length_angstrom": 1.338}

{"angle": "C1-S2-C3", "value_degrees": 99.5}
{"angle": "S2-C3-N4", "value_degrees": 115.0}
{"angle": "C3-N4-C5", "value_degrees": 118.0}
{"angle": "C3-N4-C9", "value_degrees": 120.9}
{"angle": "C5-N4-C9", "value_degrees": 120.1}
{"angle": "N4-C5-C6", "value_degrees": 112.0}
{"angle": "C5-C6-N7", "value_degrees": 127.0}
{"angle": "C6-N7-O8", "value_degrees": 111.7}
{"angle": "N4-C9-C10", "value_degrees": 121.3}
{"angle": "N4-C9-N18", "value_degrees": 117.2}
{"angle": "C10-C9-N18", "value_degrees": 121.5}
{"angle": "C9-C10-C11", "value_degrees": 119.1}
{"angle": "C10-C11-C12", "value_degrees": 114.2}
{"angle": "C10-C11-C15", "value_degrees": 115.3}

O=C(CC(=O)[C@H]1Cc2ccccc2CN1)NC(F)F

{"bond": "O1=C2", "length_angstrom": 1.213}
{"bond": "C2-C3", "length_angstrom": 1.527}
{"bond": "C3-C4", "length_angstrom": 1.509}
{"bond": "C4=O5", "length_angstrom": 1.211}
{"bond": "C4-C6", "length_angstrom": 1.526}
{"bond": "C6-C7", "length_angstrom": 1.521}
{"bond": "C7-C8", "length_angstrom": 1.510}
{"bond": "C8:C9", "length_angstrom": 1.397}
{"bond": "C9:C10", "length_angstrom": 1.387}
{"bond": "C10:C11", "length_angstrom": 1.393}
{"bond": "C11:C12", "length_angstrom": 1.387}
{"bond": "C12:C13", "length_angstrom": 1.396}
{"bond": "C13-C14", "length_angstrom": 1.511}
{"bond": "C14-N15", "length_angstrom": 1.461}
{"bond": "C2-N16", "length_angstrom": 1.366}
{"bond": "N16-C17", "length_angstrom": 1.406}
{"bond": "C17-F18", "length_angstrom": 1.354}
{"bond": "C17-F19", "length_angstrom": 1.362}
{"bond": "N15-C6", "length_angstrom": 1.468}
{"bond": "C13:C8", "length_angstrom": 1.396}

{"angle": "O1-C2-C3", "value_degrees": 119.6}
{"angle": "O1-C2-N16", "value_degrees": 123.4}
{"angle": "C3-C2-N16", "value_degrees": 117.0}
{"angle": "C2-C3-C4", "value_degrees": 118.4}
{"angle": "C3-C4-O5", "value_degrees": 121.8}
{"angle": "C3-C4-C6", "value_degrees": 118.6}
{"angle": "O5-C4-C6", "value_degrees": 119.5}
{"angle": "C4-C6-C7", "value_degrees": 112.2}
{"angle": "C4-C6-N15", "value_degrees": 105.5}
{"angle": "C7-C6-N15", "value_degrees": 112.0}
{"angle": "C6-C7-C8", "value_degrees": 111.2}
{"angle": "C7-C8-C9", "value_degrees": 119.9}
{"angle": "C7-C8-C13", "value_degrees": 121.0}
{"angle": "C9-C8-C13", "value_degrees": 119.1}

C#C[C@H]1CCCC[C@H]2CCN(C(=O)O)C[C@H]21

{"bond": "C1#C2", "length_angstrom": 1.206}
{"bond": "C2-C3", "length_angstrom": 1.467}
{"bond": "C3-C4", "length_angstrom": 1.540}
{"bond": "C4-C5", "length_angstrom": 1.534}
{"bond": "C5-C6", "length_angstrom": 1.527}
{"bond": "C6-C7", "length_angstrom": 1.527}
{"bond": "C7-C8", "length_angstrom": 1.530}
{"bond": "C8-C9", "length_angstrom": 1.534}
{"bond": "C9-C10", "length_angstrom": 1.524}
{"bond": "C10-N11", "length_angstrom": 1.454}
{"bond": "N11-C12", "length_angstrom": 1.350}
{"bond": "C12=O13", "length_angstrom": 1.214}
{"bond": "C12-O14", "length_angstrom": 1.358}
{"bond": "N11-C15", "length_angstrom": 1.455}
{"bond": "C15-C16", "length_angstrom": 1.525}
{"bond": "C16-C3", "length_angstrom": 1.541}
{"bond": "C16-C8", "length_angstrom": 1.535}

{"angle": "C1-C2-C3", "value_degrees": 178.1}
{"angle": "C2-C3-C4", "value_degrees": 108.0}
{"angle": "C2-C3-C16", "value_degrees": 109.7}
{"angle": "C4-C3-C16", "value_degrees": 117.0}
{"angle": "C3-C4-C5", "value_degrees": 116.9}
{"angle": "C4-C5-C6", "value_degrees": 116.2}
{"angle": "C5-C6-C7", "value_degrees": 113.1}
{"angle": "C6-C7-C8", "value_degrees": 116.8}
{"angle": "C7-C8-C9", "value_degrees": 110.4}
{"angle": "C7-C8-C16", "value_degrees": 117.0}
{"angle": "C9-C8-C16", "value_degrees": 107.6}
{"angle": "C8-C9-C10", "value_degrees": 112.3}
{"angle": "C9-C10-N11", "value_degrees": 110.5}
{"angle": "C10-N11-C12", "value_degrees": 118.9}

C#C[C@H]1CCCC[C@H]2CCN(C(=O)O)C[C@@H]21

{"bond": "C1#C2", "length_angstrom": 1.206}
{"bond": "C2-C3", "length_angstrom": 1.465}
{"bond": "C3-C4", "length_angstrom": 1.543}
{"bond": "C4-C5", "length_angstrom": 1.527}
{"bond": "C5-C6", "length_angstrom": 1.524}
{"bond": "C6-C7", "length_angstrom": 1.526}
{"bond": "C7-C8", "length_angstrom": 1.532}
{"bond": "C8-C9", "length_angstrom": 1.528}
{"bond": "C9-C10", "length_angstrom": 1.521}
{"bond": "C10-N11", "length_angstrom": 1.453}
{"bond": "N11-C12", "length_angstrom": 1.351}
{"bond": "C12=O13", "length_angstrom": 1.214}
{"bond": "C12-O14", "length_angstrom": 1.359}
{"bond": "N11-C15", "length_angstrom": 1.450}
{"bond": "C15-C16", "length_angstrom": 1.527}
{"bond": "C16-C3", "length_angstrom": 1.554}
{"bond": "C16-C8", "length_angstrom": 1.530}

{"angle": "C1-C2-C3", "value_degrees": 179.5}
{"angle": "C2-C3-C4", "value_degrees": 110.8}
{"angle": "C2-C3-C16", "value_degrees": 110.9}
{"angle": "C4-C3-C16", "value_degrees": 116.3}
{"angle": "C3-C4-C5", "value_degrees": 115.8}
{"angle": "C4-C5-C6", "value_degrees": 116.1}
{"angle": "C5-C6-C7", "value_degrees": 115.1}
{"angle": "C6-C7-C8", "value_degrees": 113.0}
{"angle": "C7-C8-C9", "value_degrees": 111.8}
{"angle": "C7-C8-C16", "value_degrees": 113.6}
{"angle": "C9-C8-C16", "value_degrees": 108.5}
{"angle": "C8-C9-C10", "value_degrees": 111.6}
{"angle": "C9-C10-N11", "value_degrees": 110.1}
{"angle": "C10-N11-C12", "value_degrees": 124.4}

C#C[C@H]1CCCC[C@@H]2CCN(C(=O)O)C[C@@H]21

{"bond": "C1#C2", "length_angstrom": 1.206}
{"bond": "C2-C3", "length_angstrom": 1.466}
{"bond": "C3-C4", "length_angstrom": 1.540}
{"bond": "C4-C5", "length_angstrom": 1.529}
{"bond": "C5-C6", "length_angstrom": 1.525}
{"bond": "C6-C7", "length_angstrom": 1.527}
{"bond": "C7-C8", "length_angstrom": 1.536}
{"bond": "C8-C9", "length_angstrom": 1.533}
{"bond": "C9-C10", "length_angstrom": 1.519}
{"bond": "C10-N11", "length_angstrom": 1.452}
{"bond": "N11-C12", "length_angstrom": 1.350}
{"bond": "C12=O13", "length_angstrom": 1.214}
{"bond": "C12-O14", "length_angstrom": 1.358}
{"bond": "N11-C15", "length_angstrom": 1.449}
{"bond": "C15-C16", "length_angstrom": 1.530}
{"bond": "C16-C3", "length_angstrom": 1.545}
{"bond": "C16-C8", "length_angstrom": 1.535}

{"angle": "C1-C2-C3", "value_degrees": 178.5}
{"angle": "C2-C3-C4", "value_degrees": 110.9}
{"angle": "C2-C3-C16", "value_degrees": 108.8}
{"angle": "C4-C3-C16", "value_degrees": 115.7}
{"angle": "C3-C4-C5", "value_degrees": 113.0}
{"angle": "C4-C5-C6", "value_degrees": 116.5}
{"angle": "C5-C6-C7", "value_degrees": 115.2}
{"angle": "C6-C7-C8", "value_degrees": 112.2}
{"angle": "C7-C8-C9", "value_degrees": 112.8}
{"angle": "C7-C8-C16", "value_degrees": 113.9}
{"angle": "C9-C8-C16", "value_degrees": 109.0}
{"angle": "C8-C9-C10", "value_degrees": 112.4}
{"angle": "C9-C10-N11", "value_degrees": 109.2}
{"angle": "C10-N11-C12", "value_degrees": 119.6}